## Conformers (computed, gas phase, atoms numbered as in the SMILES, hydrogens last, from a machine-learned potential, ±0.1 kcal/mol)

### C=CCSCC(C)=O

conformer	shape	relative energy (kcal/mol)
1	C1-C2-C3-S4 109°; C2-C3-S4-C5 -67°; C3-S4-C5-C6 -70°; S4-C5-C6-C7 -83°	0.00
2	C1-C2-C3-S4 -113°; C2-C3-S4-C5 56°; C3-S4-C5-C6 60°; S4-C5-C6-C7 -176°	2.04
3	C1-C2-C3-S4 106°; C2-C3-S4-C5 59°; C3-S4-C5-C6 61°; S4-C5-C6-C7 83°	2.20
4	C1-C2-C3-S4 119°; C2-C3-S4-C5 -88°; C3-S4-C5-C6 59°; S4-C5-C6-C7 65°	2.21
5	C1-C2-C3-S4 -113°; C2-C3-S4-C5 -168°; C3-S4-C5-C6 -65°; S4-C5-C6-C7 -81°	2.33

### CC(=O)N[C@@H]1CCO[C@@H](C)C1

conformer	shape	relative energy (kcal/mol)
1	C1-C2-N4-C5 179°; C2-N4-C5-C6 -75°; N4 on C5 axial; C10 on C9 equatorial	0.00
2	C1-C2-N4-C5 177°; C2-N4-C5-C6 -161°; N4 on C5 axial; C10 on C9 equatorial	0.06
3	C1-C2-N4-C5 11°; C2-N4-C5-C6 -154°; N4 on C5 axial; C10 on C9 equatorial	2.86
4	C1-C2-N4-C5 178°; C2-N4-C5-C6 -76°	4.78

### CC(=O)N[C@@H]1CCO[C@H](C)C1

conformer	shape	relative energy (kcal/mol)
1	C1-C2-N4-C5 -175°; C2-N4-C5-C6 -158°; N4 on C5 equatorial; C10 on C9 equatorial	0.00
2	C1-C2-N4-C5 178°; C2-N4-C5-C6 63°; N4 on C5 equatorial; C10 on C9 equatorial	2.18
3	C1-C2-N4-C5 -13°; C2-N4-C5-C6 -85°; N4 on C5 equatorial; C10 on C9 equatorial	2.78
4	C1-C2-N4-C5 13°; C2-N4-C5-C6 -153°; N4 on C5 equatorial; C10 on C9 equatorial	2.80
5	C1-C2-N4-C5 175°; C2-N4-C5-C6 -83°	4.50